# Calculated electron affinities of radicals (gas phase, 298.15 K, ±0.02 eV)

radical	anion	electron affinity (eV)
C[N]CNCOc1sccc1CCl	C[N-]CNCOc1sccc1CCl	1.375
[CH2]S(=O)(=O)c1cc[nH]n1	[CH2-]S(=O)(=O)c1cc[nH]n1	2.239
CS(=O)(=O)C1=N[N]C=C1	CS(=O)(=O)c1cc[n-]n1	3.946